Calculated conformers (isolated molecules, atoms numbered as in the SMILES, hydrogens last, ±0.1 kcal/mol)

CCc1ccnc(C(=O)O)c1

conformer: shape | energy above the lowest (kcal/mol)
- 1: C1-C2-C3-C4 89°; N6-C7-C8-O9 -179°; C7-C8-O10-H19 0°; hydrogen bond O10-H···N6 1.98 Å | 0.00
- 2: C1-C2-C3-C4 -27°; N6-C7-C8-O9 -180°; C7-C8-O10-H19 0°; hydrogen bond O10-H···N6 1.97 Å | 0.71
- 3: C1-C2-C3-C4 -89°; N6-C7-C8-O9 180°; C7-C8-O10-H19 -180° | 4.04

CCc1ccnc(CN)c1

- 1: C1-C2-C3-C4 90°; N6-C7-C8-N9 -50°; C7-C8-N9-H20 -63° | 0.00
- 2: C1-C2-C3-C4 -98°; N6-C7-C8-N9 -51°; C7-C8-N9-H20 -62° | 0.01
- 3: C1-C2-C3-C4 90°; N6-C7-C8-N9 159°; C7-C8-N9-H20 171° | 0.44
- 4: C1-C2-C3-C4 97°; N6-C7-C8-N9 -160°; C7-C8-N9-H20 72° | 0.45

CCc1ccnc(CO)c1

- 1: C1-C2-C3-C4 -82°; N6-C7-C8-O9 2°; C7-C8-O9-H20 -2°; hydrogen bond O9-H···N6 1.97 Å | 0.00
- 2: C1-C2-C3-C4 90°; N6-C7-C8-O9 0°; C7-C8-O9-H20 0°; hydrogen bond O9-H···N6 1.97 Å | 0.01
- 3: C1-C2-C3-C4 95°; N6-C7-C8-O9 -180°; C7-C8-O9-H20 -179° | 2.23
- 4: C1-C2-C3-C4 -90°; N6-C7-C8-O9 -180°; C7-C8-O9-H20 -179° | 2.23

CCc1ccnc(N(C)C)c1

- 1: C1-C2-C3-C4 -84°; N6-C7-N8-C9 -167° | 0.00
- 2: C1-C2-C3-C4 -77°; N6-C7-N8-C9 -165° | 0.00
- 3: C1-C2-C3-C4 -77°; N6-C7-N8-C9 165° | 0.02
- 4: C1-C2-C3-C4 86°; N6-C7-N8-C9 -17° | 0.03

CCc1ccnc(OC(C)=O)c1

- 1: C1-C2-C3-C4 -83°; N6-C7-O8-C9 122°; C7-O8-C9-C10 -178° | 0.00
- 2: C1-C2-C3-C4 -88°; N6-C7-O8-C9 -113°; C7-O8-C9-C10 178° | 0.15
- 3: C1-C2-C3-C4 180°; N6-C7-O8-C9 100°; C7-O8-C9-C10 -176° | 0.54
- 4: C1-C2-C3-C4 24°; N6-C7-O8-C9 111°; C7-O8-C9-C10 -177° | 0.83
- 5: C1-C2-C3-C4 85°; N6-C7-O8-C9 44°; C7-O8-C9-C10 24° | 2.51

CCc1ccnc(S)c1

- 1: C1-C2-C3-C4 82°; N6-C7-S8-H17 0° | 0.00
- 2: C1-C2-C3-C4 89°; N6-C7-S8-H17 1° | 0.01
- 3: C1-C2-C3-C4 152°; N6-C7-S8-H17 0° | 0.69
- 4: C1-C2-C3-C4 -85°; N6-C7-S8-H17 -180° | 0.99